**Conformers, calculated (isolated molecules, atoms numbered as in the SMILES, hydrogens last, machine-learned potential, ±0.1 kcal/mol)**

OB(O)[P@H]CBr

conformer: shape | relative energy (kcal/mol)
- 1: H7-O1-B2-O3 -4°; O1-B2-O3-H8 176°; O1-B2-P4-C5 -50°; B2-P4-C5-Br6 -55° | 0.00
- 2: H7-O1-B2-O3 -170°; O1-B2-O3-H8 -173°; O1-B2-P4-C5 4°; B2-P4-C5-Br6 -49° | 1.47
- 3: H7-O1-B2-O3 176°; O1-B2-O3-H8 178°; O1-B2-P4-C5 -39°; B2-P4-C5-Br6 77° | 1.61
- 4: H7-O1-B2-O3 -3°; O1-B2-O3-H8 0°; O1-B2-P4-C5 -43°; B2-P4-C5-Br6 -56° | 2.70

CC(=O)C/C=C\[C@H](C=O)OC(C)=O

- 1: C1-C2-C4-C5 156°; C2-C4-C5-C6 72°; C5-C6-C7-C8 -121°; C6-C7-C8-O9 -120°; C6-C7-O10-C11 -85° | 0.00
- 2: C1-C2-C4-C5 -159°; C2-C4-C5-C6 111°; C5-C6-C7-C8 -77°; C6-C7-C8-O9 79°; C6-C7-O10-C11 -176° | 0.36
- 3: C1-C2-C4-C5 168°; C2-C4-C5-C6 -103°; C5-C6-C7-C8 61°; C6-C7-C8-O9 -111°; C6-C7-O10-C11 -167° | 0.68
- 4: C1-C2-C4-C5 90°; C2-C4-C5-C6 88°; C5-C6-C7-C8 -103°; C6-C7-C8-O9 -108°; C6-C7-O10-C11 -170° | 0.75
- 5: C1-C2-C4-C5 -98°; C2-C4-C5-C6 118°; C5-C6-C7-C8 66°; C6-C7-C8-O9 -113°; C6-C7-O10-C11 -167° | 1.30

C[S@](=O)/C=C/C=C\C=C/O

- 1: C1-S2-C4-C5 119°; C4-C5-C6-C7 179°; C6-C7-C8-C9 -179°; C8-C9-O10-H20 0° | 0.00
- 2: C1-S2-C4-C5 119°; C4-C5-C6-C7 179°; C6-C7-C8-C9 179°; C8-C9-O10-H20 -179° | 0.01
- 3: C1-S2-C4-C5 -120°; C4-C5-C6-C7 -179°; C6-C7-C8-C9 179°; C8-C9-O10-H20 180° | 1.69
- 4: C1-S2-C4-C5 -121°; C4-C5-C6-C7 -179°; C6-C7-C8-C9 -180°; C8-C9-O10-H20 0° | 1.76
- 5: C1-S2-C4-C5 -116°; C4-C5-C6-C7 -171°; C6-C7-C8-C9 50°; C8-C9-O10-H20 2° | 2.31

C[S@](=O)\C=C/C=C/C=C/O

- 1: C1-S2-C4-C5 121°; C4-C5-C6-C7 -179°; C6-C7-C8-C9 -180°; C8-C9-O10-H20 0° | 0.00
- 2: C1-S2-C4-C5 -118°; C4-C5-C6-C7 178°; C6-C7-C8-C9 179°; C8-C9-O10-H20 -1° | 0.06
- 3: C1-S2-C4-C5 -115°; C4-C5-C6-C7 178°; C6-C7-C8-C9 180°; C8-C9-O10-H20 -179° | 1.04
- 4: C1-S2-C4-C5 121°; C4-C5-C6-C7 -179°; C6-C7-C8-C9 180°; C8-C9-O10-H20 180° | 1.31

N[C@](O)(CCl)C1CC1

- 1: H9-N1-C2-O3 62°; N1-C2-O3-H11 -69°; N1-C2-C4-Cl5 65°; N1-C2-C6-C7 -158° | 0.00
- 2: H9-N1-C2-O3 -72°; N1-C2-O3-H11 -162°; N1-C2-C4-Cl5 173°; N1-C2-C6-C7 -150° | 1.16
- 3: H9-N1-C2-O3 58°; N1-C2-O3-H11 -173°; N1-C2-C4-Cl5 175°; N1-C2-C6-C7 -28° | 2.29
- 4: H9-N1-C2-O3 54°; N1-C2-O3-H11 35°; N1-C2-C4-Cl5 56°; N1-C2-C6-C7 -90° | 2.66
- 5: H9-N1-C2-O3 64°; N1-C2-O3-H11 76°; N1-C2-C4-Cl5 59°; N1-C2-C6-C7 -32° | 2.96

CC(C)(C)COCB(O)O

- 1: C1-C2-C5-O6 -179°; C2-C5-O6-C7 -180°; C5-O6-C7-B8 -179°; O6-C7-B8-O9 0°; C7-B8-O9-H24 0°; hydrogen bond O9-H···O6 2.13 Å | 0.00
- 2: C1-C2-C5-O6 -60°; C2-C5-O6-C7 114°; C5-O6-C7-B8 -178°; O6-C7-B8-O9 179°; C7-B8-O9-H24 180°; hydrogen bond O10-H···O6 2.13 Å | 1.85
- 3: C1-C2-C5-O6 -61°; C2-C5-O6-C7 172°; C5-O6-C7-B8 -84°; O6-C7-B8-O9 169°; C7-B8-O9-H24 -3°; hydrogen bond O10-H···O6 2.23 Å | 4.08
- 4: C1-C2-C5-O6 61°; C2-C5-O6-C7 180°; C5-O6-C7-B8 -179°; O6-C7-B8-O9 -1°; C7-B8-O9-H24 -180° | 7.18